Calculated geometry of CSCC(=O)OCN(C)C, C6H13NO2S (gas phase, Å, at the energy minimum):

23
CSCC(=O)OCN(C)C
C 0.1989 3.7641 -1.4223
S 0.1412 3.4218 0.3451
C -0.9433 1.9748 0.3376
C -0.2436 0.8001 -0.2891
O -0.2622 0.5663 -1.4739
O 0.4226 0.0840 0.6252
C 1.2035 -1.0605 0.1356
N 0.5704 -2.3035 0.3551
C -0.6312 -2.5010 -0.4377
C 0.3482 -2.6017 1.7593
H -0.7949 3.9924 -1.8014
H 0.6184 2.9247 -1.9699
H 0.8380 4.6355 -1.5428
H -1.1819 1.7689 1.3776
H -1.8489 2.1973 -0.2225
H 1.3819 -0.9060 -0.9235
H 2.1235 -1.0053 0.7100
H -1.4642 -1.8689 -0.1035
H -0.4255 -2.2712 -1.4801
H -0.9409 -3.5414 -0.3568
H 0.0192 -3.6346 1.8556
H -0.4095 -1.9522 2.2132
H 1.2803 -2.4837 2.3092

Rotational constants (GHz): 2.766, 0.518, 0.483